## Bond dissociation enthalpies (calculated, isolated molecules, 298.15 K, ±0.5 kcal/mol)

### C#CCCC(Cl)CO

bond,radicals formed,bond dissociation enthalpy (kcal/mol)
C-H,[C]#CCCC(Cl)CO + hydrogen atom ([H]),133.2
C-C,[C]#C + [CH2]CC(Cl)CO,125.7
O-H,C#CCCC(Cl)C[O] + hydrogen atom ([H]),106.3
C-H,C#CC[CH]C(Cl)CO + hydrogen atom ([H]),99.4
C-H,C#CCC[C](Cl)CO + hydrogen atom ([H]),98.5
C-H,C#CCCC(Cl)[CH]O + hydrogen atom ([H]),95.7
C-O,C#CCCC([CH2])Cl + hydroxyl radical ([OH]),95.0
C-C,C#CC[CH2] + OC[CH]Cl,91.3
C-H,C#C[CH]CC(Cl)CO + hydrogen atom ([H]),90.0
C-Cl,C#CCC[CH]CO + chlorine atom ([Cl]),87.4
C-C,C#CCC[CH]Cl + [CH2]O,87.0
C-C,C#C[CH2] + [CH2]C(Cl)CO,78.7

### C=CCCC(N)CC=C

bond,radicals formed,bond dissociation enthalpy (kcal/mol)
C-H,[CH]=CCCC(N)CC=C + hydrogen atom ([H]),111.3
C-H,[CH]=CCC(N)CCC=C + hydrogen atom ([H]),111.1
C-H,C=[C]CC(N)CCC=C + hydrogen atom ([H]),107.6
C-H,C=[C]CCC(N)CC=C + hydrogen atom ([H]),107.5
C-C,[CH2]C(N)CCC=C + vinyl radical ([CH]=C),101.0
N-H,C=CCCC([NH])CC=C + hydrogen atom ([H]),100.2
C-C,vinyl radical ([CH]=C) + [CH2]CC(N)CC=C,99.5
C-H,C=CC[CH]C(N)CC=C + hydrogen atom ([H]),99.2
C-H,C=CCC[C](N)CC=C + hydrogen atom ([H]),91.3
C-N,C=CC[CH]CCC=C + amino radical ([NH2]),86.9
C-H,C=C[CH]C(N)CCC=C + hydrogen atom ([H]),85.5
C-H,C=C[CH]CC(N)CC=C + hydrogen atom ([H]),84.4
C-C,[CH2]CC=C + C=CC[CH]N,82.3
C-C,allyl radical ([CH2]C=C) + [CH2]C(N)CC=C,75.6
C-C,C=CCC[CH]N + allyl radical ([CH2]C=C),68.6

### CC(=O)CCC(N)CN

bond,radicals formed,bond dissociation enthalpy (kcal/mol)
N-H,CC(=O)CCC(N)C[NH] + hydrogen atom ([H]),101.2
N-H,CC(=O)CCC([NH])CN + hydrogen atom ([H]),100.0
C-H,CC(=O)C[CH]C(N)CN + hydrogen atom ([H]),99.8
C-H,[CH2]C(=O)CCC(N)CN + hydrogen atom ([H]),97.0
C-H,CC(=O)CC[C](N)CN + hydrogen atom ([H]),93.8
C-H,CC(=O)CCC(N)[CH]N + hydrogen atom ([H]),92.6
C-H,CC(=O)[CH]CC(N)CN + hydrogen atom ([H]),90.8
C-N,CC(=O)CC[CH]CN + amino radical ([NH2]),88.4
C-N,[CH2]C(N)CCC(C)=O + amino radical ([NH2]),86.9
C-C,[CH2]C(C)=O + [CH2]C(N)CN,85.7
C-C,methyl radical ([CH3]) + NCC(N)CC[C]=O,85.5
C-C,acetyl radical (C[C]=O) + [CH2]CC(N)CN,85.0
C-C,[CH2]CC(C)=O + N[CH]CN,83.2
C-C,CC(=O)CC[CH]N + [CH2]N,76.7